Bond dissociation enthalpy by substituent, computed (isolated molecules, 298.15 K, from a machine-learned potential, ±2 kJ/mol)

substituent: molecule | product | bond dissociation enthalpy (kJ/mol)
isopropyl: CC(C)CCC(C)Br | [CH2]C(Br)CCC(C)C + [H] | 418
amino: CC(Br)CCN | [CH2]C(Br)CCN + [H] | 417
ethyl: CCCCC(C)Br | [CH2]C(Br)CCCC + [H] | 417
benzyl: CC(Br)CCCc1ccccc1 | [CH2]C(Br)CCCc1ccccc1 + [H] | 418
fluoro: CC(Br)CCF | [CH2]C(Br)CCF + [H] | 420
bromo: CC(Br)CCBr | [CH2]C(Br)CCBr + [H] | 418
phenyl: CC(Br)CCc1ccccc1 | [CH2]C(Br)CCc1ccccc1 + [H] | 418
acetoxy: CC(=O)OCCC(C)Br | [CH2]C(Br)CCOC(C)=O + [H] | 421
ethynyl: C#CCCC(C)Br | C#CCCC([CH2])Br + [H] | 418
methylsulfonyl: CC(Br)CCS(C)(=O)=O | [CH2]C(Br)CCS(C)(=O)=O + [H] | 418
chloro: CC(Br)CCCl | [CH2]C(Br)CCCl + [H] | 418
dimethylamino: CC(Br)CCN(C)C | [CH2]C(Br)CCN(C)C + [H] | 417
formyl: CC(Br)CCC=O | [CH2]C(Br)CCC=O + [H] | 418
cyano: CC(Br)CCC#N | [CH2]C(Br)CCC#N + [H] | 419
trifluoromethyl: CC(Br)CCC(F)(F)F | [CH2]C(Br)CCC(F)(F)F + [H] | 418
methoxycarbonyl: COC(=O)CCC(C)Br | [CH2]C(Br)CCC(=O)OC + [H] | 422
mercapto: CC(Br)CCS | [CH2]C(Br)CCS + [H] | 418
cyclopropyl: CC(Br)CCC1CC1 | [CH2]C(Br)CCC1CC1 + [H] | 415
carboxy: CC(Br)CCC(=O)O | [CH2]C(Br)CCC(=O)O + [H] | 418
carbamoyl: CC(Br)CCC(N)=O | [CH2]C(Br)CCC(N)=O + [H] | 418
vinyl: C=CCCC(C)Br | [CH2]C(Br)CCC=C + [H] | 420
acetyl: CC(=O)CCC(C)Br | [CH2]C(Br)CCC(C)=O + [H] | 422
nitro: CC(Br)CC[N+](=O)[O-] | [CH2]C(Br)CC[N+](=O)[O-] + [H] | 419
aminomethyl: CC(Br)CCCN | [CH2]C(Br)CCCN + [H] | 419
tert-butyl: CC(Br)CCC(C)(C)C | [CH2]C(Br)CCC(C)(C)C + [H] | 417
acetamido: CC(=O)NCCC(C)Br | [CH2]C(Br)CCNC(C)=O + [H] | 418
hydroxymethyl: CC(Br)CCCO | [CH2]C(Br)CCCO + [H] | 417
H: CCC(C)Br | [CH2]C(Br)CC + [H] | 417
methyl: CCCC(C)Br | [CH2]C(Br)CCC + [H] | 418
methoxy: COCCC(C)Br | [CH2]C(Br)CCOC + [H] | 418
hydroxy: CC(Br)CCO | [CH2]C(Br)CCO + [H] | 418
methylthio: CSCCC(C)Br | [CH2]C(Br)CCSC + [H] | 420

carbamoyl: C#CCOC(=O)C(N)C(N)=O | C#CCO[C]=O + N[CH]C(N)=O | 316
methylthio: C#CCOC(=O)C(N)SC | C#CCO[C]=O + CS[CH]N | 350
amino: C#CCOC(=O)C(N)N | C#CCO[C]=O + N[CH]N | 358
methyl: C#CCOC(=O)C(C)N | C#CCO[C]=O + C[CH]N | 364
isopropyl: C#CCOC(=O)C(N)C(C)C | C#CCO[C]=O + CC(C)[CH]N | 366
vinyl: C#CCOC(=O)C(N)C=C | C#CCO[C]=O + C=C[CH]N | 299
benzyl: C#CCOC(=O)C(N)Cc1ccccc1 | C#CCO[C]=O + N[CH]Cc1ccccc1 | 366
nitro: C#CCOC(=O)C(N)[N+](=O)[O-] | C#CCO[C]=O + N[CH][N+](=O)[O-] | 310
hydroxy: C#CCOC(=O)C(N)O | C#CCO[C]=O + N[CH]O | 370
cyclopropyl: C#CCOC(=O)C(N)C1CC1 | C#CCO[C]=O + N[CH]C1CC1 | 359
trifluoromethyl: C#CCOC(=O)C(N)C(F)(F)F | C#CCO[C]=O + N[CH]C(F)(F)F | 345
chloro: C#CCOC(=O)C(N)Cl | C#CCO[C]=O + N[CH]Cl | 364
methoxy: C#CCOC(=O)C(N)OC | C#CCO[C]=O + CO[CH]N | 362
bromo: C#CCOC(=O)C(N)Br | C#CCO[C]=O + N[CH]Br | 372
mercapto: C#CCOC(=O)C(N)S | C#CCO[C]=O + N[CH]S | 348
tert-butyl: C#CCOC(=O)C(N)C(C)(C)C | C#CCO[C]=O + CC(C)(C)[CH]N | 364
ethynyl: C#CCOC(=O)C(N)C#C | C#CCO[C]=O + C#C[CH]N | 305
methoxycarbonyl: C#CCOC(=O)C(N)C(=O)OC | C#CCO[C]=O + COC(=O)[CH]N | 300
methylsulfonyl: C#CCOC(=O)C(N)S(C)(=O)=O | C#CCO[C]=O + CS(=O)(=O)[CH]N | 341
H: C#CCOC(=O)CN | C#CCO[C]=O + [CH2]N | 365
ethyl: C#CCOC(=O)C(N)CC | C#CCO[C]=O + CC[CH]N | 366
cyano: C#CCOC(=O)C(N)C#N | C#CCO[C]=O + N#C[CH]N | 305
phenyl: C#CCOC(=O)C(N)c1ccccc1 | C#CCO[C]=O + N[CH]c1ccccc1 | 310
hydroxymethyl: C#CCOC(=O)C(N)CO | C#CCO[C]=O + N[CH]CO | 369
formyl: C#CCOC(=O)C(N)C=O | C#CCO[C]=O + N[CH]C=O | 282
carboxy: C#CCOC(=O)C(N)C(=O)O | C#CCO[C]=O + N[CH]C(=O)O | 300
aminomethyl: C#CCOC(=O)C(N)CN | C#CCO[C]=O + N[CH]CN | 360
acetoxy: C#CCOC(=O)C(N)OC(C)=O | C#CCO[C]=O + CC(=O)O[CH]N | 368
fluoro: C#CCOC(=O)C(N)F | C#CCO[C]=O + N[CH]F | 377
dimethylamino: C#CCOC(=O)C(N)N(C)C | C#CCO[C]=O + CN(C)[CH]N | 357
acetamido: C#CCOC(=O)C(N)NC(C)=O | C#CCO[C]=O + CC(=O)N[CH]N | 355

ethyl: CCCC(C)CC(C)C | CCCC(C)[CH]C(C)C + [H] | 413
amino: CC(C)CC(C)CN | CC(C)[CH]C(C)CN + [H] | 414
acetamido: CC(=O)NCC(C)CC(C)C | CC(=O)NCC(C)[CH]C(C)C + [H] | 415
chloro: CC(C)CC(C)CCl | CC(C)[CH]C(C)CCl + [H] | 416
carbamoyl: CC(C)CC(C)CC(N)=O | CC(C)[CH]C(C)CC(N)=O + [H] | 416
hydroxymethyl: CC(C)CC(C)CCO | CC(C)[CH]C(C)CCO + [H] | 414
cyclopropyl: CC(C)CC(C)CC1CC1 | CC(C)[CH]C(C)CC1CC1 + [H] | 413
methoxycarbonyl: COC(=O)CC(C)CC(C)C | COC(=O)CC(C)[CH]C(C)C + [H] | 416
vinyl: C=CCC(C)CC(C)C | C=CCC(C)[CH]C(C)C + [H] | 415
methylthio: CSCC(C)CC(C)C | CSCC(C)[CH]C(C)C + [H] | 416
hydroxy: CC(C)CC(C)CO | CC(C)[CH]C(C)CO + [H] | 413
tert-butyl: CC(C)CC(C)CC(C)(C)C | CC(C)[CH]C(C)CC(C)(C)C + [H] | 410
methoxy: COCC(C)CC(C)C | COCC(C)[CH]C(C)C + [H] | 416
methylsulfonyl: CC(C)CC(C)CS(C)(=O)=O | CC(C)[CH]C(C)CS(C)(=O)=O + [H] | 415
isopropyl: CC(C)CC(C)CC(C)C | CC(C)[CH]C(C)CC(C)C + [H] | 416
ethynyl: C#CCC(C)CC(C)C | C#CCC(C)[CH]C(C)C + [H] | 416
nitro: CC(C)CC(C)C[N+](=O)[O-] | CC(C)[CH]C(C)C[N+](=O)[O-] + [H] | 415
methyl: CCC(C)CC(C)C | CCC(C)[CH]C(C)C + [H] | 415
trifluoromethyl: CC(C)CC(C)CC(F)(F)F | CC(C)[CH]C(C)CC(F)(F)F + [H] | 416
phenyl: CC(C)CC(C)Cc1ccccc1 | CC(C)[CH]C(C)Cc1ccccc1 + [H] | 417
H: CC(C)CC(C)C | CC(C)[CH]C(C)C + [H] | 416
benzyl: CC(C)CC(C)CCc1ccccc1 | CC(C)[CH]C(C)CCc1ccccc1 + [H] | 412
cyano: CC(C)CC(C)CC#N | CC(C)[CH]C(C)CC#N + [H] | 418
aminomethyl: CC(C)CC(C)CCN | CC(C)[CH]C(C)CCN + [H] | 411
acetoxy: CC(=O)OCC(C)CC(C)C | CC(=O)OCC(C)[CH]C(C)C + [H] | 413
bromo: CC(C)CC(C)CBr | CC(C)[CH]C(C)CBr + [H] | 416
mercapto: CC(C)CC(C)CS | CC(C)[CH]C(C)CS + [H] | 413
fluoro: CC(C)CC(C)CF | CC(C)[CH]C(C)CF + [H] | 414
formyl: CC(C)CC(C)CC=O | CC(C)[CH]C(C)CC=O + [H] | 416
dimethylamino: CC(C)CC(C)CN(C)C | CC(C)[CH]C(C)CN(C)C + [H] | 416
carboxy: CC(C)CC(C)CC(=O)O | CC(C)[CH]C(C)CC(=O)O + [H] | 416
acetyl: CC(=O)CC(C)CC(C)C | CC(=O)CC(C)[CH]C(C)C + [H] | 416